## Tautomers, computed (gas phase, 298.15 K, ±0.17 to 0.6 kcal/mol)

{"tautomer_a": "NC=O (formamide)", "tautomer_b": "N=CO", "delta_h_a_to_b_kcal_per_mol": 11.0, "delta_g_a_to_b_kcal_per_mol": 11.6}
{"tautomer_a": "O=C(O)c1cccc(C(=O)NCS)c1", "tautomer_b": "O=C(O)c1cccc(C(O)=NCS)c1", "delta_h_a_to_b_kcal_per_mol": 12.6, "delta_g_a_to_b_kcal_per_mol": 12.8}
{"tautomer_a": "O=CCSC(=O)CO", "tautomer_b": "OC=CSC(O)=CO", "delta_h_a_to_b_kcal_per_mol": 19.3, "delta_g_a_to_b_kcal_per_mol": 19.9}
{"tautomer_a": "O=CCSC(=O)CO", "tautomer_b": "O=CCSC(O)C=O", "delta_h_a_to_b_kcal_per_mol": 8.5, "delta_g_a_to_b_kcal_per_mol": 9.5}
{"tautomer_a": "O=CCSC(=O)CO", "tautomer_b": "O=CCSC(O)=CO", "delta_h_a_to_b_kcal_per_mol": 11.5, "delta_g_a_to_b_kcal_per_mol": 13.0}
{"tautomer_a": "O=CCSC(=O)CO", "tautomer_b": "O=C(CO)SC=CO", "delta_h_a_to_b_kcal_per_mol": 5.9, "delta_g_a_to_b_kcal_per_mol": 6.4}
{"tautomer_a": "CC(=O)OC1CNCCO1", "tautomer_b": "C=C(O)OC1CNCCO1", "delta_h_a_to_b_kcal_per_mol": 23.0, "delta_g_a_to_b_kcal_per_mol": 23.8}